## Conformers of FCCSCc1ccco1 (computed, isolated molecules, atoms numbered as in the SMILES, hydrogens last, from a machine-learned potential, ±0.4 kJ/mol)

conformer: shape, energy above the lowest (kJ/mol)
1: F1-C2-C3-S4 -69°; C2-C3-S4-C5 76°; C3-S4-C5-C6 59°; S4-C5-C6-C7 -102°, 0.00
2: F1-C2-C3-S4 -178°; C2-C3-S4-C5 -91°; C3-S4-C5-C6 56°; S4-C5-C6-C7 84°, 2.09
3: F1-C2-C3-S4 178°; C2-C3-S4-C5 71°; C3-S4-C5-C6 49°; S4-C5-C6-C7 82°, 3.59
4: F1-C2-C3-S4 -69°; C2-C3-S4-C5 -93°; C3-S4-C5-C6 55°; S4-C5-C6-C7 -109°, 6.29
5: F1-C2-C3-S4 180°; C2-C3-S4-C5 -177°; C3-S4-C5-C6 64°; S4-C5-C6-C7 -105°, 7.68